Conformers, computed (isolated molecules, atoms numbered as in the SMILES, hydrogens last, ±0.4 kJ/mol):

CS(=O)(=O)/C=C/C=N\CF

| conformer | shape | relative energy (kJ/mol) |
| --- | --- | --- |
| 1 | C1-S2-C5-C6 113°; C5-C6-C7-N8 179°; C7-N8-C9-F10 -3° | 0.00 |
| 2 | C1-S2-C5-C6 116°; C5-C6-C7-N8 180°; C7-N8-C9-F10 -178° | 5.09 |
| 3 | C1-S2-C5-C6 111°; C5-C6-C7-N8 52°; C7-N8-C9-F10 5° | 15.16 |
| 4 | C1-S2-C5-C6 179°; C5-C6-C7-N8 -179°; C7-N8-C9-F10 180° | 19.68 |

CS(=O)(=O)/C=C\C=N/CF

| conformer | shape | relative energy (kJ/mol) |
| --- | --- | --- |
| 1 | C1-S2-C5-C6 90°; C5-C6-C7-N8 -176°; C7-N8-C9-F10 2° | 0.00 |
| 2 | C1-S2-C5-C6 76°; C5-C6-C7-N8 -169°; C7-N8-C9-F10 1° | 0.05 |
| 3 | C1-S2-C5-C6 109°; C5-C6-C7-N8 180°; C7-N8-C9-F10 1° | 0.21 |
| 4 | C1-S2-C5-C6 180°; C5-C6-C7-N8 179°; C7-N8-C9-F10 -180° | 12.93 |

CS(=O)(=O)/C=C\C=N\CF

| conformer | shape | relative energy (kJ/mol) |
| --- | --- | --- |
| 1 | C1-S2-C5-C6 104°; C5-C6-C7-N8 -180°; C7-N8-C9-F10 -2° | 0.00 |
| 2 | C1-S2-C5-C6 -89°; C5-C6-C7-N8 177°; C7-N8-C9-F10 2° | 0.24 |
| 3 | C1-S2-C5-C6 -111°; C5-C6-C7-N8 -178°; C7-N8-C9-F10 146° | 11.27 |
| 4 | C1-S2-C5-C6 -118°; C5-C6-C7-N8 178°; C7-N8-C9-F10 -143° | 11.93 |
| 5 | C1-S2-C5-C6 86°; C5-C6-C7-N8 -47°; C7-N8-C9-F10 4° | 12.11 |

CCc1cscc1Cc1ccccc1

| conformer | shape | relative energy (kJ/mol) |
| --- | --- | --- |
| 1 | C1-C2-C3-C4 -1°; C6-C7-C8-C9 112°; C7-C8-C9-C10 143° | 0.00 |
| 2 | C1-C2-C3-C4 -82°; C6-C7-C8-C9 114°; C7-C8-C9-C10 128° | 0.00 |
| 3 | C1-C2-C3-C4 -101°; C6-C7-C8-C9 -115°; C7-C8-C9-C10 -140° | 1.41 |
| 4 | C1-C2-C3-C4 104°; C6-C7-C8-C9 118°; C7-C8-C9-C10 137° | 1.53 |
| 5 | C1-C2-C3-C4 97°; C6-C7-C8-C9 1°; C7-C8-C9-C10 -90° | 3.07 |

C[C@@H](S)[C@@]1(N(C)C)CCC[C@H](C#CNO)CO1

| conformer | shape | relative energy (kJ/mol) |
| --- | --- | --- |
| 1 | C1-C2-S3-H22 50°; C1-C2-C4-N5 175°; C2-C4-N5-C6 -50°; C13-N14-O15-H37 -116° | 0.00 |
| 2 | C1-C2-S3-H22 178°; C1-C2-C4-N5 173°; C2-C4-N5-C6 146°; C13-N14-O15-H37 -117° | 0.75 |
| 3 | C1-C2-S3-H22 52°; C1-C2-C4-N5 163°; C2-C4-N5-C6 88°; C13-N14-O15-H37 117° | 7.15 |
| 4 | C1-C2-S3-H22 -177°; C1-C2-C4-N5 166°; C2-C4-N5-C6 -81°; C13-N14-O15-H37 117° | 9.69 |
| 5 | C1-C2-S3-H22 178°; C1-C2-C4-N5 -48°; C2-C4-N5-C6 82°; C13-N14-O15-H37 116° | 10.81 |

C#C[C@@H](C)COC(C)=O

| conformer | shape | relative energy (kJ/mol) |
| --- | --- | --- |
| 1 | C2-C3-C5-O6 -180°; C3-C5-O6-C7 -82°; C5-O6-C7-C8 -180° | 0.00 |
| 2 | C2-C3-C5-O6 59°; C3-C5-O6-C7 80°; C5-O6-C7-C8 -179° | 0.35 |
| 3 | C2-C3-C5-O6 174°; C3-C5-O6-C7 178°; C5-O6-C7-C8 179° | 0.67 |
| 4 | C2-C3-C5-O6 172°; C3-C5-O6-C7 105°; C5-O6-C7-C8 180° | 1.96 |
| 5 | C2-C3-C5-O6 63°; C3-C5-O6-C7 -177°; C5-O6-C7-C8 179° | 2.46 |